# Acidities (calculated, gas phase, 298.15 K, from a machine-learned potential, ±2 kJ/mol)

## CC1COC(C=O)C1

ion formed        atom  deprotonation enthalpy (kJ/mol)
CC1CO[C-](C=O)C1  C     1534.8

## CC1COC(CO)C1

ion formed       atom  deprotonation enthalpy (kJ/mol)
CC1COC(C[O-])C1  O     1567.2

## CC1COC(N[N+](=O)[O-])C1

ion formed                  atom  deprotonation enthalpy (kJ/mol)
CC1COC([N-][N+](=O)[O-])C1  N     1417.1

## CC1COC(OP(=O)(O)O)C1

ion formed               atom  deprotonation enthalpy (kJ/mol)
CC1COC(OP(=O)([O-])O)C1  O     1376.0